Computed electron affinities of radicals (gas phase, 298.15 K, from a machine-learned potential, ±2 kJ/mol)

radical	anion	electron affinity (kJ/mol)
O=C[C](Br)Cc1ccc(C(F)(F)F)cc1	O=C[C-](Br)Cc1ccc(C(F)(F)F)cc1	240.7
O=C[C](C=O)Cc1ccc([N+](=O)[O-])cc1	O=C[C-](C=O)Cc1ccc([N+](=O)[O-])cc1	322.2
O=C[C](CB(O)O)C(=O)O	O=C[C-](CB(O)O)C(=O)O	301.4
[O]B(O)CC(C=O)C(=O)O	O=CC(CB([O-])O)C(=O)O	368.7
[O]C(=O)C(C=O)CB(O)O	O=CC(CB(O)O)C(=O)[O-]	430.1
O=C[C](CC(=O)O)C1CO1	O=C[C-](CC(=O)O)C1CO1	301.4
O=CC([CH]C(=O)O)C1CO1	O=CC([CH-]C(=O)O)C1CO1	219.5
[O]C(=O)CC(C=O)C1CO1	O=CC(CC(=O)[O-])C1CO1	368.5
O=C[C](CC1CC1)OC(F)(F)F	O=C[C-](CC1CC1)OC(F)(F)F	213.8
O=C[C](CC1CO1)C(=O)O	O=C[C-](CC1CO1)C(=O)O	314.7
[O]C(=O)C(C=O)CC1CO1	O=CC(CC1CO1)C(=O)[O-]	395.6